Computed positions (Å), relaxed positions (Å), forces (eV/Å, ±0.009) and work on the way back, half of force times distance (eV), distorted molecules. Atoms in the order of the SMILES, hydrogens last

CC[C@@H]1C=C[C@H](Cc2ccccc2)C=C1

33
positions, relaxed positions, forces, work
C -0.460 1.552 1.705 -0.332 1.490 1.673 3.007 -4.573 -0.902 0.349
C 0.226 2.653 0.994 0.224 2.689 0.922 -5.667 -0.728 -4.860 0.168
C 0.798 2.328 -0.498 0.708 2.355 -0.500 -7.836 5.100 -0.753 0.422
C -0.394 1.940 -1.418 -0.417 1.869 -1.366 2.701 -3.776 0.373 0.113
C -0.427 0.707 -2.036 -0.387 0.735 -2.065 1.308 3.971 2.206 0.050
C 0.736 -0.198 -2.041 0.772 -0.214 -2.078 2.132 1.060 -0.173 0.033
C 0.386 -1.551 -1.864 0.332 -1.662 -1.753 -4.036 -6.992 1.975 0.607
C -0.245 -1.813 -0.444 -0.249 -1.833 -0.377 -3.303 0.154 3.420 0.120
C -1.665 -1.682 -0.056 -1.616 -1.671 -0.154 3.683 0.388 -4.105 0.294
C -2.189 -1.762 1.232 -2.154 -1.807 1.122 0.794 -1.027 -0.951 0.089
C -1.403 -2.148 2.246 -1.328 -2.109 2.198 4.819 0.625 -3.429 0.275
C 0.161 -2.292 1.890 0.037 -2.279 1.989 -11.702 -1.205 15.392 1.480
C 0.508 -2.140 0.793 0.569 -2.140 0.711 8.853 1.824 -18.312 1.021
C 1.992 0.153 -1.092 1.878 0.247 -1.178 -14.454 8.365 -1.702 1.290
C 1.715 1.364 -0.620 1.847 1.382 -0.480 11.053 -2.535 4.743 1.039
H 0.352 0.667 1.663 0.416 0.704 1.771 -1.398 1.520 0.648 0.018
H -0.574 1.790 2.724 -0.658 1.775 2.673 -0.537 0.155 1.189 -0.009
H -1.272 0.936 1.283 -1.185 1.056 1.150 -0.194 1.305 -0.110 0.077
H -0.573 3.467 0.980 -0.537 3.470 0.851 1.220 -0.425 -0.833 0.075
H 0.960 3.014 1.495 1.061 3.121 1.476 4.852 2.085 3.469 0.324
H 1.052 3.377 -0.881 1.076 3.296 -0.926 0.558 -1.457 0.520 0.054
H -1.213 2.531 -1.496 -1.300 2.498 -1.411 -2.254 1.973 -0.173 0.058
H -1.262 0.623 -2.651 -1.246 0.462 -2.670 -1.181 -1.119 -1.137 0.091
H 1.113 -0.188 -3.026 1.164 -0.258 -3.102 0.786 0.454 -1.539 0.063
H 1.187 -2.323 -1.848 1.199 -2.316 -1.867 0.107 0.879 -0.526 0.009
H -0.450 -2.069 -2.604 -0.403 -1.970 -2.499 1.975 1.754 1.353 0.204
H -2.279 -1.502 -0.942 -2.266 -1.441 -0.988 -0.417 0.105 0.560 -0.012
H -3.225 -1.762 1.257 -3.216 -1.681 1.273 -1.840 0.389 0.606 0.012
H -1.744 -2.242 3.185 -1.743 -2.216 3.190 -0.871 -0.526 3.192 0.001
H 0.583 -2.505 2.790 0.686 -2.519 2.818 2.264 -0.715 1.732 0.146
H 1.646 -2.311 0.547 1.631 -2.276 0.555 -1.809 0.402 0.523 0.023
H 2.688 -0.391 -1.197 2.747 -0.399 -1.106 9.680 -6.792 -0.499 0.290
H 2.722 1.701 0.147 2.692 1.639 0.150 -2.291 -0.640 -1.898 0.051

Sum of the work: 8.823 eV. Energy above the relaxed shape: 8.635 eV

CC(=O)NC[C@H](OC(C)=O)c1ccco1

28
positions, relaxed positions, forces, work
C 2.668 1.780 -0.652 2.668 1.780 -0.652 0.025 -0.009 -0.017 0.000
C 2.108 0.380 -0.638 2.108 0.380 -0.638 0.004 -0.025 -0.039 0.000
O 2.119 -0.331 -1.629 2.119 -0.331 -1.629 0.000 0.023 0.030 0.000
N 1.590 -0.026 0.553 1.590 -0.026 0.553 -0.011 0.020 0.028 0.000
C 0.876 -1.273 0.687 0.876 -1.273 0.687 0.002 -0.036 -0.020 0.000
C -0.622 -1.117 0.417 -0.622 -1.117 0.417 0.032 -0.110 0.055 0.000
O -0.828 -0.609 -0.900 -0.828 -0.609 -0.900 -0.014 0.011 0.023 0.000
C -0.686 -1.523 -1.895 -0.686 -1.523 -1.895 0.008 -0.051 0.018 0.000
C -0.701 -0.859 -3.232 -0.701 -0.859 -3.232 -0.010 0.034 -0.012 0.000
O -0.547 -2.699 -1.687 -0.547 -2.699 -1.687 -0.005 0.042 -0.012 0.000
C -1.258 -0.132 1.332 -1.258 -0.132 1.332 0.680 -1.174 -0.399 0.000
C -1.884 1.054 1.143 -1.884 1.054 1.143 1.672 -2.524 -3.982 0.000
C -2.140 1.345 2.400 -2.244 1.525 2.450 -7.522 13.547 1.473 1.647
C -1.800 0.592 3.323 -1.800 0.592 3.323 2.482 -5.114 4.043 0.000
O -1.189 -0.432 2.659 -1.189 -0.432 2.659 1.059 -1.868 -0.411 0.000
H 2.852 2.174 0.344 2.852 2.174 0.344 -0.002 0.006 0.015 0.000
H 1.957 2.428 -1.162 1.957 2.428 -1.162 -0.002 0.009 -0.007 0.000
H 3.593 1.779 -1.222 3.593 1.779 -1.222 -0.015 0.000 0.006 0.000
H 1.506 0.655 1.286 1.506 0.655 1.286 0.013 -0.007 -0.009 0.000
H 1.012 -1.664 1.694 1.012 -1.664 1.694 -0.005 0.005 -0.009 0.000
H 1.290 -1.979 -0.028 1.290 -1.979 -0.028 0.005 0.006 0.007 0.000
H -1.095 -2.096 0.513 -1.095 -2.096 0.513 0.015 0.011 -0.012 0.000
H 0.285 -0.422 -3.383 0.285 -0.422 -3.383 0.002 0.002 0.004 0.000
H -1.442 -0.064 -3.260 -1.442 -0.064 -3.260 0.010 -0.011 0.000 0.000
H -0.896 -1.597 -4.001 -0.896 -1.597 -4.001 -0.004 -0.015 -0.007 0.000
H -2.069 1.522 0.193 -2.069 1.522 0.193 -0.107 0.164 0.244 0.000
H -2.761 2.434 2.700 -2.761 2.434 2.700 1.818 -3.192 -0.873 0.000
H -1.837 0.500 4.392 -1.837 0.500 4.392 -0.130 0.257 -0.137 0.000

Sum of the work: 1.647 eV. Energy above the relaxed shape: 1.726 eV